Electron affinities of radicals, computed (isolated molecules, 298.15 K, ±0.6 kcal/mol)

| radical | anion | electron affinity (kcal/mol) |
| --- | --- | --- |
| [C]#Cc1ccc2ccc(CC)cc2n1 | [C-]#Cc1ccc2ccc(CC)cc2n1 | 79.7 |
| [C]#Cc1ccc2ccc(CC)nc2c1 | [C-]#Cc1ccc2ccc(CC)nc2c1 | 76.9 |
| [C]#Cc1ccc2ccc(CN)nc2c1 | [C-]#Cc1ccc2ccc(CN)nc2c1 | 78.6 |
| C#Cc1ccc2ccc(C[NH])nc2c1 | C#Cc1ccc2ccc(C[NH-])nc2c1 | 32.8 |
| [C]#Cc1ccc2ccc(CO)cc2n1 | [C-]#Cc1ccc2ccc(CO)cc2n1 | 82.5 |
| C#Cc1ccc2ccc(C[O])cc2n1 | C#Cc1ccc2ccc(C[O-])cc2n1 | 55.5 |
| [C]#Cc1ccc2ccc(CO)nc2c1 | [C-]#Cc1ccc2ccc(CO)nc2c1 | 80.9 |
| C#Cc1ccc2ccc(C[O])nc2c1 | C#Cc1ccc2ccc(C[O-])nc2c1 | 55.1 |
| [C]#Cc1ccc2ccc(Cl)nc2c1 | [C-]#Cc1ccc2ccc(Cl)nc2c1 | 81.7 |
| [C]#Cc1ccc2ccc(F)cc2n1 | [C-]#Cc1ccc2ccc(F)cc2n1 | 84.1 |
| [C]#Cc1ccc2ccc(N(C)C)cc2n1 | [C-]#Cc1ccc2ccc(N(C)C)cc2n1 | 78.4 |